# Isomers of C12H19FOS2, calculated (isolated molecules, 298.15 K, machine-learned potential, ±0.3 kcal/mol)

| isomer | enthalpy above the lowest of these (kcal/mol) |
| --- | --- |
| F[C@@]12CCOC[C@H]3CSCC[C@]31CSCC2 | 0.0 |
| F[C@@]12CCOC[C@@H]3CSCC[C@@]31CSCC2 | 2.6 |
| F[C@@]12CCOC[C@@H]3CSCC[C@]31CSCC2 | 2.9 |
| F[C@@]12CCOC[C@H]3CSCC[C@@]31CSCC2 | 5.8 |